**Isomers, computed (gas phase, 298.15 K, ±0.2 kcal/mol)**

C7H9F3:

isomer: ΔH relative to the lowest isomer listed (kcal/mol)
C=CC/C=C\CC(F)(F)F: 1.2
C=CC/C=C/CC(F)(F)F: 0.0

C9H16N6O:

CCO/C(=N\c1cnn[nH]1)C1NCCCN1: 5.4
CCO/C(=N/c1cnn[nH]1)C1NCCCN1: 0.0